## Tautomers, calculated (isolated molecules, 298.15 K, ±0.3 kcal/mol)

tautomer A	tautomer B	ΔH (A to B) (kcal/mol)	ΔG (A to B) (kcal/mol)
O=CC=CC=CS	O=CCC=CC=S	4.8	4.6
O=CC=CC=CS	OC=CC=CC=S	6.0	6.4
O=CC=CC=CS	O=CC=CCC=S	7.6	7.3